Bonds broken and formed (calculated, isolated molecules, 298.15 K, bond dissociation enthalpies in kcal/mol, ±0.5 kcal/mol):

CC#CC(C)CC=O + O (water) → CC#CO + CCCC=O
Broken: C-C in CC#CC(C)CC=O 122.5, O-H in O (water) 118.6
Formed: C-O in CC#CO 120.5, C-H in CCCC=O 98.8
ΔH = 241.1 - 219.3 = 21.8 kcal/mol